Computed reaction enthalpies from bond strengths (isolated molecules, 298.15 K, bond dissociation enthalpies in kJ/mol, ±1.8 kJ/mol):

O=CCOCF + hydrogen sulfide, S → FCS + O=CCO: ΔH 1.1 kJ/mol
  broken: C-O in O=CCOCF 392.1, S-H in hydrogen sulfide, S 380.5
  formed: C-S in FCS 317.3, O-H in O=CCO 454.2